Computed bond dissociation enthalpy by substituent (isolated molecules, 298.15 K, ±0.6 kcal/mol):

substituent: molecule, product, bond dissociation enthalpy (kcal/mol)
hydroxymethyl: NCc1ccc2nc(CO)[nH]c2c1, NCc1c[c]c2nc(CO)[nH]c2c1 + [H], 114.3
methylthio: CSc1nc2ccc(CN)cc2[nH]1, CSc1nc2[c]cc(CN)cc2[nH]1 + [H], 114.4
fluoro: NCc1ccc2nc(F)[nH]c2c1, NCc1c[c]c2nc(F)[nH]c2c1 + [H], 114.7
chloro: NCc1ccc2nc(Cl)[nH]c2c1, NCc1c[c]c2nc(Cl)[nH]c2c1 + [H], 114.7
carboxy: NCc1ccc2nc(C(=O)O)[nH]c2c1, NCc1c[c]c2nc(C(=O)O)[nH]c2c1 + [H], 114.7
methylsulfonyl: CS(=O)(=O)c1nc2ccc(CN)cc2[nH]1, CS(=O)(=O)c1nc2[c]cc(CN)cc2[nH]1 + [H], 114.8
cyano: N#Cc1nc2ccc(CN)cc2[nH]1, N#Cc1nc2[c]cc(CN)cc2[nH]1 + [H], 114.9
nitro: NCc1ccc2nc([N+](=O)[O-])[nH]c2c1, NCc1c[c]c2nc([N+](=O)[O-])[nH]c2c1 + [H], 115.1

vinyl: C=CCCCP(C)C, [CH2]C=C + [CH2]CP(C)C, 73.1
formyl: CP(C)CCCC=O, [CH2]CP(C)C + [CH2]C=O, 81.3
2-hydroxyethyl: CP(C)CCCCCO, [CH2]CP(C)C + [CH2]CCO, 87.3
hydroxymethyl: CP(C)CCCCO, [CH2]CP(C)C + [CH2]CO, 87.4
chloromethyl: CP(C)CCCCCl, [CH2]CP(C)C + [CH2]CCl, 87.5
H: CCCP(C)C, [CH3] + [CH2]CP(C)C, 87.9
methylsulfinyl: CP(C)CCCS(C)=O, [CH2]CP(C)C + [CH2]S(C)=O, 88.2
bromo: CP(C)CCCBr, [CH2]CP(C)C + [CH2]Br, 88.4

carboxy: CC(=O)OC(=O)CCC(=O)C(=O)O, CC(=O)OC(=O)C[CH]C(=O)C(=O)O + [H], 93.1
H: CC(=O)OC(=O)CCC=O, CC(=O)OC(=O)C[CH]C=O + [H], 93.4
carboxymethyl: CC(=O)OC(=O)CCC(=O)CC(=O)O, CC(=O)OC(=O)C[CH]C(=O)CC(=O)O + [H], 93.9
difluoromethyl: CC(=O)OC(=O)CCC(=O)C(F)F, CC(=O)OC(=O)C[CH]C(=O)C(F)F + [H], 93.9
4-cyanophenyl: CC(=O)OC(=O)CCC(=O)c1ccc(C#N)cc1, CC(=O)OC(=O)C[CH]C(=O)c1ccc(C#N)cc1 + [H], 94.7
acetamido: CC(=O)NC(=O)CCC(=O)OC(C)=O, CC(=O)NC(=O)[CH]CC(=O)OC(C)=O + [H], 96.5